Deprotonation enthalpies, calculated (isolated molecules, 298.15 K, machine-learned potential, ±2 kJ/mol)

CC(=O)Cc1cc[nH]c(=O)c1

ion formed: atom, deprotonation enthalpy (kJ/mol)
CC(=O)[CH-]c1cc[nH]c(=O)c1: C, 1419.1
CC(=O)Cc1cc[n-]c(=O)c1: N, 1431.0
[CH2-]C(=O)Cc1cc[nH]c(=O)c1: C, 1493.0

CC(=O)Oc1cc[nH]c(=O)c1

CC(=O)Oc1cc[n-]c(=O)c1: N, 1424.2
[CH2-]C(=O)Oc1cc[nH]c(=O)c1: C, 1484.0

CC(=O)c1cc[nH]c(=O)c1

CC(=O)c1cc[n-]c(=O)c1: N, 1425.6
[CH2-]C(=O)c1cc[nH]c(=O)c1: C, 1487.1